Conformers of O=C(C/C=C/Cc1nnsn1)c1nncc2cccnc12 (computed, gas phase, atoms numbered as in the SMILES, hydrogens last, from a machine-learned potential, ±0.1 kcal/mol)

| conformer | shape | energy above the lowest (kcal/mol) |
| --- | --- | --- |
| 1 | O1-C2-C3-C4 -127°; C2-C3-C4-C5 -106°; C4-C5-C6-C7 -117°; C5-C6-C7-N8 72°; O1-C2-C12-N13 -111° | 0.00 |
| 2 | O1-C2-C3-C4 -112°; C2-C3-C4-C5 -92°; C4-C5-C6-C7 -104°; C5-C6-C7-N8 -43°; O1-C2-C12-N13 -123° | 0.69 |
| 3 | O1-C2-C3-C4 118°; C2-C3-C4-C5 -36°; C4-C5-C6-C7 -118°; C5-C6-C7-N8 64°; O1-C2-C12-N13 125° | 0.70 |
| 4 | O1-C2-C3-C4 -138°; C2-C3-C4-C5 -100°; C4-C5-C6-C7 -104°; C5-C6-C7-N8 -56°; O1-C2-C12-N13 67° | 0.83 |
| 5 | O1-C2-C3-C4 -151°; C2-C3-C4-C5 -115°; C4-C5-C6-C7 -116°; C5-C6-C7-N8 78°; O1-C2-C12-N13 68° | 1.28 |